Conformers (calculated, isolated molecules, atoms numbered as in the SMILES, hydrogens last, machine-learned potential, ±0.4 kJ/mol):

C1CS[C@H](C[C@@]23C[C@@H]2NCN3)C1

| conformer | shape | ΔE (kJ/mol) |
| --- | --- | --- |
| 1 | S3-C4-C5-C6 56°; C4-C5-C6-C7 -159° | 0.00 |
| 2 | S3-C4-C5-C6 176°; C4-C5-C6-C7 87° | 3.31 |
| 3 | S3-C4-C5-C6 66°; C4-C5-C6-C7 -153° | 4.24 |
| 4 | S3-C4-C5-C6 166°; C4-C5-C6-C7 -147° | 4.96 |
| 5 | S3-C4-C5-C6 176°; C4-C5-C6-C7 94° | 7.72 |

C=Cc1ccc2cccc(C(=O)O)c2c1

| conformer | shape | ΔE (kJ/mol) |
| --- | --- | --- |
| 1 | C1-C2-C3-C4 -1°; C9-C10-C11-O12 -171°; C10-C11-O13-H24 -179° | 0.00 |
| 2 | C1-C2-C3-C4 -180°; C9-C10-C11-O12 180°; C10-C11-O13-H24 180° | 2.92 |
| 3 | C1-C2-C3-C4 -4°; C9-C10-C11-O12 21°; C10-C11-O13-H24 178° | 6.27 |
| 4 | C1-C2-C3-C4 -158°; C9-C10-C11-O12 -22°; C10-C11-O13-H24 -178° | 9.38 |

Cc1nnc(S(=O)(=O)c2ccccc2)s1

| conformer | shape | ΔE (kJ/mol) |
| --- | --- | --- |
| 1 | N4-C5-S6-O7 53°; C5-S6-C9-C10 -95° | 0.00 |
| 2 | N4-C5-S6-O7 179°; C5-S6-C9-C10 -84° | 0.08 |
| 3 | N4-C5-S6-O7 171°; C5-S6-C9-C10 -86° | 0.12 |